# Computed loss of hydrogen from the alcohol by substituent (gas phase, 298.15 K, ±0.4 kcal/mol)

substituent     molecule      product                 reaction enthalpy (kcal/mol)
dihydroxyboryl  NCC(CO)B(O)O  NCC(C=O)B(O)O + [H][H]  12.5
H               NCCCO         NCCC=O + [H][H]         18.0
methoxymethyl   COCC(CN)CO    COCC(C=O)CN + [H][H]    18.7
methyl          CC(CN)CO      CC(C=O)CN + [H][H]      18.7
chloro          NCC(Cl)CO     NCC(Cl)C=O + [H][H]     20.8